**Computed conformers (gas phase, atoms numbered as in the SMILES, hydrogens last, from a machine-learned potential, ±0.1 kcal/mol)**

**CC(C)[C@@H]1C(=O)N[C@@H]1C=O**

| conformer | shape | ΔE (kcal/mol) |
| --- | --- | --- |
| 1 | C1-C2-C4-C5 173°; N7-C8-C9-O10 -3° | 0.00 |
| 2 | C1-C2-C4-C5 -84°; N7-C8-C9-O10 180° | 0.89 |
| 3 | C1-C2-C4-C5 39°; N7-C8-C9-O10 14° | 1.07 |
| 4 | C1-C2-C4-C5 50°; N7-C8-C9-O10 164° | 1.50 |
| 5 | C1-C2-C4-C5 49°; N7-C8-C9-O10 9° | 1.59 |

**CC(C)C#CCN**

| conformer | shape | ΔE (kcal/mol) |
| --- | --- | --- |
| 1 | C5-C6-N7-H17 58° | 0.00 |
| 2 | C5-C6-N7-H17 175° | 1.42 |

**COC(=O)[C@@H](Cc1nnno1)C(F)(F)F**

| conformer | shape | ΔE (kcal/mol) |
| --- | --- | --- |
| 1 | C1-O2-C3-O4 0°; O2-C3-C5-C6 153°; C3-C5-C6-C7 -65°; C5-C6-C7-N8 -9°; C3-C5-C12-F13 -63° | 0.00 |
| 2 | C1-O2-C3-O4 -2°; O2-C3-C5-C6 -22°; C3-C5-C6-C7 -60°; C5-C6-C7-N8 -15°; C3-C5-C12-F13 59° | 1.55 |
| 3 | C1-O2-C3-O4 -2°; O2-C3-C5-C6 176°; C3-C5-C6-C7 -154°; C5-C6-C7-N8 28°; C3-C5-C12-F13 -166° | 1.91 |

**Cc1nnsc1NCc1noc(SCCO)n1**

| conformer | shape | ΔE (kcal/mol) |
| --- | --- | --- |
| 1 | S5-C6-N7-C8 52°; C6-N7-C8-C9 64°; N7-C8-C9-N10 124°; O11-C12-S13-C14 -168°; C12-S13-C14-C15 78°; hydrogen bond O16-H···N3 2.07 Å | 0.00 |
| 2 | S5-C6-N7-C8 -127°; C6-N7-C8-C9 51°; N7-C8-C9-N10 97°; O11-C12-S13-C14 -173°; C12-S13-C14-C15 77°; hydrogen bond O16-H···N3 2.09 Å | 0.14 |
| 3 | S5-C6-N7-C8 28°; C6-N7-C8-C9 69°; N7-C8-C9-N10 15°; O11-C12-S13-C14 -174°; C12-S13-C14-C15 -86°; hydrogen bond O16-H···N17 2.07 Å | 3.02 |
| 4 | S5-C6-N7-C8 26°; C6-N7-C8-C9 64°; N7-C8-C9-N10 -128°; O11-C12-S13-C14 8°; C12-S13-C14-C15 78° | 3.13 |
| 5 | S5-C6-N7-C8 25°; C6-N7-C8-C9 63°; N7-C8-C9-N10 -130°; O11-C12-S13-C14 -179°; C12-S13-C14-C15 79° | 3.57 |

**CO[C@@H](Br)[C@@H](C)c1ccnc2c(F)ncnc12**

| conformer | shape | ΔE (kcal/mol) |
| --- | --- | --- |
| 1 | C1-O2-C3-Br4 71°; O2-C3-C5-C6 -55°; C3-C5-C7-C8 -104° | 0.00 |
| 2 | C1-O2-C3-Br4 72°; O2-C3-C5-C6 63°; C3-C5-C7-C8 124° | 0.09 |
| 3 | C1-O2-C3-Br4 70°; O2-C3-C5-C6 58°; C3-C5-C7-C8 -61° | 1.57 |

**CO[C@@H](Br)[C@H](C)c1ccnc2c(F)ncnc12**

| conformer | shape | ΔE (kcal/mol) |
| --- | --- | --- |
| 1 | C1-O2-C3-Br4 72°; O2-C3-C5-C6 -55°; C3-C5-C7-C8 110° | 0.00 |
| 2 | C1-O2-C3-Br4 72°; O2-C3-C5-C6 170°; C3-C5-C7-C8 -126° | 0.59 |
| 3 | C1-O2-C3-Br4 70°; O2-C3-C5-C6 61°; C3-C5-C7-C8 63° | 1.26 |
| 4 | C1-O2-C3-Br4 72°; O2-C3-C5-C6 180°; C3-C5-C7-C8 63° | 2.42 |